Vibrations (calculated, isolated molecules, harmonic):

**O=[N+]([O-])CCB(O)O, C2H6BNO4**

Vibrational wavenumbers, cm⁻¹: 37, 73, 146, 196, 239, 380, 438, 476, 530, 608, 634, 731, 737, 743, 866, 934, 985, 1034, 1065, 1117, 1198, 1232, 1293, 1376, 1404, 1423, 1447, 1460, 1498, 1612, 3045, 3086, 3102, 3172, 3732, 3856
Zero-point energy: 275 kJ/mol
Entropy at 298.15 K (vibrations below 60 cm^-1 counted as 60): 374.8 J/(mol K)
Rotational constants (GHz): 4.287, 1.221, 1.037

**O=C(Nc1cnco1)[C@H]1NC[C@H]2CCCCCC[C@@H]21, C14H21N3O2**

Vibrational wavenumbers, cm⁻¹: 24, 38, 51, 78, 90, 109, 144, 173, 189, 221, 244, 268, 281, 302, 325, 342, 351, 407, 429, 458, 483, 516, 559, 610, 644, 657, 673, 690, 734, 741, 792, 811, 814, 826, 834, 839, 872, 901, 926, 929, 966, 974, 976, 989, 1008, 1017, 1032, 1058, 1080, 1097, 1103, 1109, 1122, 1128, 1139, 1146, 1156, 1174, 1210, 1220, 1230, 1244, 1259, 1269, 1275, 1284, 1303, 1313, 1324, 1332, 1343, 1359, 1363, 1372, 1373, 1388, 1394, 1395, 1404, 1409, 1413, 1443, 1487, 1489, 1492, 1496, 1509, 1519, 1526, 1555, 1566, 1660, 1758, 2994, 3001, 3005, 3016, 3020, 3024, 3035, 3040, 3043, 3056, 3058, 3061, 3071, 3072, 3079, 3087, 3091, 3290, 3317, 3518, 3565
Zero-point energy: 916 kJ/mol
Entropy at 298.15 K (vibrations below 60 cm^-1 counted as 60): 545.9 J/(mol K)
Rotational constants (GHz): 0.629, 0.206, 0.197